## Reaction energies (calculated, gas phase, 298.15 K, machine-learned potential, ±0.03 eV)

reaction	reaction enthalpy (eV)
Fc1ccon1 + chlorine (ClCl) -> Fc1nocc1Cl + hydrogen chloride (Cl)	-0.973
C#CC1CC1C=CC1CCC1 + hydrogen ([H][H]) -> C#CC1CC1CCC1CCC1	-1.199
NC(=O)CS(=O)(=O)NCCc1ccccc1 + nitric acid (O[N+](=O)[O-]) -> NC(=O)CS(=O)(=O)NCCc1ccc([N+](=O)[O-])cc1 + water (O)	-1.301